Relaxed molecules: calculated positions (Å); atoms in the order of the SMILES, hydrogens last

C[C@@H]1CC[C@@H](C)CC1

C1: at (-2.286, -0.385, 1.776)
C2: at (-1.319, -0.339, 0.604)
C3: at (-0.064, -1.160, 0.890)
C4: at (0.933, -1.097, -0.261)
C5: at (1.318, 0.340, -0.605)
C6: at (2.289, 0.387, -1.774)
C7: at (0.062, 1.157, -0.893)
C8: at (-0.932, 1.097, 0.260)
H9: at (-3.195, 0.179, 1.563)
H10: at (-2.571, -1.410, 2.015)
H11: at (-1.825, 0.049, 2.665)
H12: at (-1.811, -0.773, -0.274)
H13: at (-0.339, -2.197, 1.097)
H14: at (0.405, -0.770, 1.800)
H15: at (0.491, -1.559, -1.151)
H16: at (1.830, -1.673, -0.020)
H17: at (1.807, 0.775, 0.275)
H18: at (2.581, 1.411, -2.007)
H19: at (3.193, -0.184, -1.561)
H20: at (1.827, -0.041, -2.667)
H21: at (0.334, 2.194, -1.106)
H22: at (-0.410, 0.763, -1.799)
H23: at (-0.487, 1.558, 1.149)
H24: at (-1.828, 1.676, 0.022)

C[Si](C)(C)/C(=C/C(F)F)C1CC1

C1: at (2.520, -0.860, -0.111)
Si2: at (1.320, 0.572, -0.104)
C3: at (1.719, 1.758, -1.487)
C4: at (1.435, 1.466, 1.533)
C5: at (-0.406, -0.140, -0.353)
C6: at (-1.195, 0.345, -1.323)
C7: at (-2.533, -0.188, -1.707)
F8: at (-3.525, 0.642, -1.265)
F9: at (-2.630, -0.208, -3.066)
C10: at (-0.799, -1.286, 0.524)
C11: at (-0.984, -1.068, 2.007)
C12: at (-2.164, -1.421, 1.147)
H13: at (2.292, -1.565, 0.690)
H14: at (3.542, -0.509, 0.038)
H15: at (2.485, -1.402, -1.057)
H16: at (1.037, 2.609, -1.501)
H17: at (1.676, 1.273, -2.462)
H18: at (2.728, 2.151, -1.354)
H19: at (1.325, 0.782, 2.373)
H20: at (2.410, 1.950, 1.623)
H21: at (0.671, 2.239, 1.619)
H22: at (-0.876, 1.181, -1.936)
H23: at (-2.744, -1.188, -1.341)
H24: at (-0.308, -2.219, 0.273)
H25: at (-0.597, -1.813, 2.684)
H26: at (-0.933, -0.050, 2.363)
H27: at (-2.583, -2.412, 1.236)
H28: at (-2.881, -0.637, 0.961)

CC(=O)O[C@H](CCl)Oc1ccccc1

C1: at (-2.215, 1.784, 1.957)
C2: at (-1.555, 0.466, 1.700)
O3: at (-2.112, -0.591, 1.580)
O4: at (-0.210, 0.631, 1.601)
C5: at (0.593, -0.522, 1.384)
C6: at (1.513, -0.704, 2.569)
Cl7: at (0.572, -1.015, 4.040)
O8: at (1.441, -0.282, 0.307)
C9: at (0.918, -0.303, -0.967)
C10: at (1.808, 0.075, -1.969)
C11: at (1.396, 0.071, -3.292)
C12: at (0.096, -0.305, -3.623)
C13: at (-0.780, -0.679, -2.615)
C14: at (-0.382, -0.681, -1.278)
H15: at (-1.772, 2.252, 2.833)
H16: at (-2.043, 2.440, 1.106)
H17: at (-3.279, 1.631, 2.101)
H18: at (-0.051, -1.385, 1.232)
H19: at (2.167, -1.552, 2.398)
H20: at (2.097, 0.198, 2.720)
H21: at (2.811, 0.364, -1.691)
H22: at (2.091, 0.364, -4.066)
H23: at (-0.226, -0.307, -4.653)
H24: at (-1.791, -0.974, -2.858)
H25: at (-1.088, -0.972, -0.515)

CSC1=CCC[C@H]1P(C)C

C1: at (2.026, -0.718, 2.560)
S2: at (2.385, -1.307, 0.896)
C3: at (1.504, -0.157, -0.085)
C4: at (1.838, 0.142, -1.348)
C5: at (0.802, 0.999, -2.015)
C6: at (-0.089, 1.450, -0.841)
C7: at (0.183, 0.461, 0.315)
P8: at (-1.074, -0.871, 0.660)
C9: at (-1.397, -1.482, -1.040)
C10: at (-2.573, 0.162, 0.912)
H11: at (0.966, -0.819, 2.782)
H12: at (2.353, 0.311, 2.692)
H13: at (2.589, -1.359, 3.233)
H14: at (2.724, -0.226, -1.844)
H15: at (0.239, 0.421, -2.753)
H16: at (1.239, 1.847, -2.544)
H17: at (-1.141, 1.499, -1.117)
H18: at (0.207, 2.450, -0.526)
H19: at (0.273, 0.993, 1.266)
H20: at (-1.723, -0.691, -1.716)
H21: at (-2.171, -2.247, -0.997)
H22: at (-0.490, -1.941, -1.434)
H23: at (-2.765, 0.854, 0.092)
H24: at (-3.434, -0.497, 1.019)
H25: at (-2.471, 0.728, 1.838)

C=C/C=C(\CO)C(=O)c1ccccc1

C1: at (-2.459, -2.042, 2.150)
C2: at (-2.441, -1.522, 0.916)
C3: at (-1.347, -0.689, 0.455)
C4: at (-1.227, -0.128, -0.766)
C5: at (-2.241, -0.251, -1.873)
O6: at (-3.034, 0.916, -1.998)
C7: at (-0.128, 0.826, -1.055)
O8: at (-0.306, 1.701, -1.895)
C9: at (1.179, 0.746, -0.341)
C10: at (1.748, -0.472, 0.036)
C11: at (3.001, -0.499, 0.638)
C12: at (3.682, 0.687, 0.883)
C13: at (3.118, 1.904, 0.508)
C14: at (1.878, 1.933, -0.114)
H15: at (-1.651, -1.855, 2.845)
H16: at (-3.278, -2.658, 2.490)
H17: at (-3.265, -1.717, 0.244)
H18: at (-0.577, -0.489, 1.192)
H19: at (-2.925, -1.074, -1.686)
H20: at (-1.717, -0.458, -2.810)
H21: at (-2.414, 1.625, -2.196)
H22: at (1.223, -1.396, -0.162)
H23: at (3.444, -1.446, 0.914)
H24: at (4.652, 0.665, 1.360)
H25: at (3.649, 2.827, 0.695)
H26: at (1.436, 2.865, -0.432)

N[C@H](C=O)/C=C/C=O

N1: at (0.067, 1.941, 0.973)
C2: at (-0.512, 0.681, 0.568)
C3: at (-0.898, -0.125, 1.800)
O4: at (-0.914, 0.339, 2.910)
C5: at (0.449, -0.115, -0.263)
C6: at (0.114, -0.829, -1.343)
C7: at (1.129, -1.606, -2.066)
O8: at (0.890, -2.288, -3.038)
H9: at (-0.311, 2.221, 1.870)
H10: at (-0.109, 2.667, 0.296)
H11: at (-1.454, 0.772, 0.006)
H12: at (-1.191, -1.169, 1.601)
H13: at (1.480, -0.097, 0.078)
H14: at (-0.897, -0.859, -1.729)
H15: at (2.155, -1.531, -1.662)